Computed bonds broken and formed (isolated molecules, 298.15 K, bond dissociation enthalpies in kcal/mol, ±0.6 kcal/mol)

NCCNC(=O)c1cccc(C(F)(F)F)c1 + [H][H] (hydrogen) → NCCNC=O + FC(F)(F)c1ccccc1 (trifluoromethylbenzene)
Broken: C-C in NCCNC(=O)c1cccc(C(F)(F)F)c1 101.7, H-H in [H][H] (hydrogen) 104.1
Formed: C-H in NCCNC=O 94.1, C-H in FC(F)(F)c1ccccc1 (trifluoromethylbenzene) 113.3
ΔH = 205.8 - 207.4 = -1.6 kcal/mol

COc1ccc(NCC(=O)O)cc1 + Cl (hydrogen chloride) → COc1ccc(NCCl)cc1 + O=CO (formic acid)
Broken: C-C in COc1ccc(NCC(=O)O)cc1 83.6, Cl-H in Cl (hydrogen chloride) 103.0
Formed: C-Cl in COc1ccc(NCCl)cc1 79.0, C-H in O=CO (formic acid) 98.4
ΔH = 186.6 - 177.4 = 9.2 kcal/mol

O=[N+]([O-])c1ccc(C=CCF)cc1 + [H][H] (hydrogen) → FCC=Cc1ccccc1 + O=[NH+][O-]
Broken: C-N in O=[N+]([O-])c1ccc(C=CCF)cc1 74.0, H-H in [H][H] (hydrogen) 104.1
Formed: C-H in FCC=Cc1ccccc1 113.0, N-H in O=[NH+][O-] 70.4
ΔH = 178.1 - 183.4 = -5.3 kcal/mol